## Calculated bond lengths and angles (isolated molecules, atoms numbered as in the SMILES, hydrogens last)

### NC/C(Cc1cccs1)=N\O

| bond | length (Å) |
| --- | --- |
| N1-C2 | 1.461 |
| C2-C3 | 1.509 |
| C3-C4 | 1.503 |
| C4-C5 | 1.501 |
| C5:C6 | 1.367 |
| C6:C7 | 1.423 |
| C7:C8 | 1.364 |
| C8:S9 | 1.714 |
| C3=N10 | 1.279 |
| N10-O11 | 1.411 |
| S9:C5 | 1.723 |

| angle | value (degrees) |
| --- | --- |
| N1-C2-C3 | 114.5 |
| C2-C3-C4 | 119.6 |
| C2-C3-N10 | 124.3 |
| C4-C3-N10 | 116.0 |
| C3-C4-C5 | 111.3 |
| C4-C5-C6 | 128.2 |
| C4-C5-S9 | 121.1 |
| C6-C5-S9 | 110.7 |
| C5-C6-C7 | 113.1 |
| C6-C7-C8 | 112.3 |
| C7-C8-S9 | 111.7 |
| C8-S9-C5 | 92.2 |
| C3-N10-O11 | 110.9 |

### NC(=O)c1ncccn1

| bond | length (Å) |
| --- | --- |
| N1-C2 | 1.352 |
| C2=O3 | 1.211 |
| C2-C4 | 1.519 |
| C4:N5 | 1.330 |
| N5:C6 | 1.332 |
| C6:C7 | 1.388 |
| C7:C8 | 1.385 |
| C8:N9 | 1.333 |
| N9:C4 | 1.336 |

| angle | value (degrees) |
| --- | --- |
| N1-C2-O3 | 124.6 |
| N1-C2-C4 | 113.3 |
| O3-C2-C4 | 122.1 |
| C2-C4-N5 | 116.5 |
| C2-C4-N9 | 116.7 |
| N5-C4-N9 | 126.8 |
| C4-N5-C6 | 115.9 |
| N5-C6-C7 | 122.5 |
| C6-C7-C8 | 116.6 |
| C7-C8-N9 | 121.9 |
| C8-N9-C4 | 116.3 |

### O=C(O)C[C@H]1CCC(=O)N1

| bond | length (Å) |
| --- | --- |
| O1=C2 | 1.205 |
| C2-O3 | 1.345 |
| C2-C4 | 1.503 |
| C4-C5 | 1.515 |
| C5-C6 | 1.535 |
| C6-C7 | 1.527 |
| C7-C8 | 1.521 |
| C8=O9 | 1.211 |
| C8-N10 | 1.368 |
| N10-C5 | 1.450 |

| angle | value (degrees) |
| --- | --- |
| O1-C2-O3 | 122.7 |
| O1-C2-C4 | 125.5 |
| O3-C2-C4 | 111.8 |
| C2-C4-C5 | 112.7 |
| C4-C5-C6 | 112.8 |
| C4-C5-N10 | 112.4 |
| C6-C5-N10 | 101.9 |
| C5-C6-C7 | 103.9 |
| C6-C7-C8 | 104.1 |
| C7-C8-O9 | 127.0 |
| C7-C8-N10 | 107.1 |
| O9-C8-N10 | 125.9 |
| C8-N10-C5 | 113.8 |